**Geometry of NC(=O)COC(=O)NCO, C4H8N2O4 (computed, gas phase, Å, at the energy minimum)**

Rotational constants (GHz): 2.165, 0.998, 0.805

18
C4H8N2O4
O 0.4965 0.6966 -0.7011
N 2.1062 -0.6521 0.0779
H 2.5678 -1.0039 0.9006
O 1.1989 0.9533 1.4333
C -1.6633 0.4966 0.3103
C 1.7390 -1.6394 -0.9217
C 1.2643 0.3727 0.3774
H 2.5989 -2.2856 -1.0701
O 0.6791 -2.4614 -0.5271
O -1.5614 -0.7135 0.2467
N -2.6959 1.1224 0.9186
H -2.6412 2.0988 1.1391
H -0.4162 2.2655 0.2912
H 1.5215 -1.1104 -1.8463
H -1.0789 1.7901 -1.2936
C -0.6584 1.4262 -0.3589
H -0.1085 -1.9107 -0.4050
H -3.3484 0.5549 1.4289